Computed positions (Å), relaxed molecules. Atoms in the order of the SMILES, hydrogens last

atom x y z
Cl1 1.932 -2.213 0.635
C2 1.826 -0.479 0.626
N3 2.826 0.154 1.202
C4 2.790 1.492 1.194
C5 1.764 2.212 0.607
C6 0.720 1.511 0.012
C7 0.716 0.122 0.013
C8 -0.386 -0.685 -0.596
C9 -1.648 0.012 -1.148
C10 -2.467 -1.202 -0.662
C11 -1.321 -1.520 0.320
H12 3.620 1.988 1.675
H13 1.780 3.291 0.614
H14 -0.093 2.046 -0.458
H15 0.030 -1.347 -1.358
H16 -1.668 0.269 -2.206
H17 -1.899 0.894 -0.559
H18 -3.454 -1.012 -0.248
H19 -2.543 -1.963 -1.436
H20 -1.057 -2.558 0.497
H21 -1.466 -1.013 1.275

Bonds of each atom but hydrogen, with their lengths:
Cl1: C2 1.737
C2: Cl1 1.737, N3 1.316, C7 1.403
N3: C2 1.316, C4 1.339
C4: N3 1.339, C5 1.384, H12 1.080
C5: C4 1.384, C6 1.391, H13 1.079
C6: C5 1.391, C7 1.389, H14 1.081
C7: C2 1.403, C6 1.389, C8 1.496
C8: C7 1.496, C9 1.544, C11 1.553, H15 1.092
C9: C8 1.544, C10 1.543, H16 1.089, H17 1.090
C10: C9 1.543, C11 1.542, H18 1.087, H19 1.088
C11: C8 1.553, C10 1.542, H20 1.086, H21 1.091

Aromatic bonds: C2:N3, C2:C7, N3:C4, C4:C5, C5:C6, C6:C7

SMILES: Clc1ncccc1C1CCC1

---

atom x y z
C1 0.100 3.982 -2.982
C2 0.590 4.656 -1.915
O3 0.940 3.789 -0.923
C4 0.659 2.534 -1.375
C5 0.928 1.415 -0.422
C6 -0.115 1.383 0.663
C7 -0.891 0.330 0.911
C8 -0.815 -0.969 0.160
C9 -0.584 -2.124 1.113
C10 0.610 -2.238 1.823
C11 0.783 -3.312 2.684
N12 -0.136 -4.262 2.887
C13 -1.277 -4.143 2.207
C14 -1.544 -3.107 1.319
C15 0.246 -0.941 -0.904
C16 1.023 0.111 -1.157
C17 0.144 2.593 -2.629
H18 -0.246 4.416 -3.903
H19 0.757 5.696 -1.710
H20 1.900 1.630 0.040
H21 -0.231 2.289 1.244
H22 -1.626 0.383 1.705
H23 -1.782 -1.149 -0.322
H24 1.393 -1.502 1.703
H25 1.705 -3.420 3.241
H26 -2.015 -4.917 2.378
H27 -2.491 -3.072 0.796
H28 0.379 -1.852 -1.475
H29 1.770 0.049 -1.938
H30 -0.169 1.752 -3.222

Bonds of each atom but hydrogen, with their lengths:
C1: C2 1.354, C17 1.434, H18 1.075
C2: C1 1.354, O3 1.363, H19 1.073
O3: C2 1.363, C4 1.363
C4: O3 1.363, C5 1.494, C17 1.357
C5: C4 1.494, C6 1.505, C16 1.500, H20 1.097
C6: C5 1.505, C7 1.331, H21 1.083
C7: C6 1.331, C8 1.502, H22 1.083
C8: C7 1.502, C9 1.515, C15 1.503, H23 1.095
C9: C8 1.515, C10 1.394, C14 1.389
C10: C9 1.394, C11 1.387, H24 1.081
C11: C10 1.387, N12 1.337, H25 1.083
N12: C11 1.337, C13 1.334
C13: N12 1.334, C14 1.390, H26 1.083
C14: C9 1.389, C13 1.390, H27 1.082
C15: C8 1.503, C16 1.332, H28 1.083
C16: C5 1.500, C15 1.332, H29 1.083
C17: C1 1.434, C4 1.357, H30 1.076

Double bonds: C6=C7, C15=C16
Aromatic bonds: C1:C2, C1:C17, C2:O3, O3:C4, C4:C17, C9:C10, C9:C14, C10:C11, C11:N12, N12:C13, C13:C14

SMILES: c1coc([C@H]2C=C[C@H](c3ccncc3)C=C2)c1